Isomers of C7H14N2O2, computed (isolated molecules, 298.15 K, from a machine-learned potential, ±0.9 kJ/mol)

| isomer | relative enthalpy (kJ/mol) |
| --- | --- |
| CC(=O)NC/C(=N\O)C(C)C | 0 |
| CC(=O)NC/C(=N/O)C(C)C | 3 |